Torsional energies of C#CCOC=O, calculated (isolated molecules, the rest relaxed at each angle, atoms numbered as in the SMILES, hydrogens last, ±0.4 kJ/mol)

C2-C3-O4-C5 angle (degrees)	relative energy (kJ/mol)
0	32.2
60	4.0
120	3.2
180	0.0
240	3.2
300	4.0